## Computed interaction energies (gas phase, molecules kept rigid in the shapes that they have in contact, zero with the same shapes far apart, ±0.4 kJ/mol)

### O=C1CCCN1 and C=O, O···C

{"distance_angstrom": 2.26, "interaction_energy_kj_per_mol": -17}
{"distance_angstrom": 2.46, "interaction_energy_kj_per_mol": -29}
{"distance_angstrom": 2.66, "interaction_energy_kj_per_mol": -31}
{"distance_angstrom": 2.86, "interaction_energy_kj_per_mol": -30}
{"distance_angstrom": 3.06, "interaction_energy_kj_per_mol": -27}
{"distance_angstrom": 3.36, "interaction_energy_kj_per_mol": -21}
{"distance_angstrom": 3.66, "interaction_energy_kj_per_mol": -16}
{"distance_angstrom": 4.16, "interaction_energy_kj_per_mol": -11}
{"distance_angstrom": 4.66, "interaction_energy_kj_per_mol": -7}
{"distance_angstrom": 5.66, "interaction_energy_kj_per_mol": -4}
{"distance_angstrom": 6.66, "interaction_energy_kj_per_mol": -2}
{"distance_angstrom": 8.66, "interaction_energy_kj_per_mol": -1}

### c1cc[nH+]cc1 and CCO, H···O

{"distance_angstrom": 1.25, "interaction_energy_kj_per_mol": -39}
{"distance_angstrom": 1.45, "interaction_energy_kj_per_mol": -78}
{"distance_angstrom": 1.65, "interaction_energy_kj_per_mol": -86}
{"distance_angstrom": 1.85, "interaction_energy_kj_per_mol": -82}
{"distance_angstrom": 2.05, "interaction_energy_kj_per_mol": -73}
{"distance_angstrom": 2.35, "interaction_energy_kj_per_mol": -59}
{"distance_angstrom": 2.65, "interaction_energy_kj_per_mol": -48}
{"distance_angstrom": 3.15, "interaction_energy_kj_per_mol": -34}
{"distance_angstrom": 3.65, "interaction_energy_kj_per_mol": -25}
{"distance_angstrom": 4.65, "interaction_energy_kj_per_mol": -15}
{"distance_angstrom": 5.65, "interaction_energy_kj_per_mol": -10}
{"distance_angstrom": 7.65, "interaction_energy_kj_per_mol": -6}

### C1CC1 and C#C, C···C

{"distance_angstrom": 3.23, "interaction_energy_kj_per_mol": -3}
{"distance_angstrom": 3.43, "interaction_energy_kj_per_mol": -7}
{"distance_angstrom": 3.63, "interaction_energy_kj_per_mol": -8}
{"distance_angstrom": 3.83, "interaction_energy_kj_per_mol": -7}
{"distance_angstrom": 4.03, "interaction_energy_kj_per_mol": -6}
{"distance_angstrom": 4.33, "interaction_energy_kj_per_mol": -5}
{"distance_angstrom": 4.63, "interaction_energy_kj_per_mol": -3}
{"distance_angstrom": 5.13, "interaction_energy_kj_per_mol": -2}
{"distance_angstrom": 5.63, "interaction_energy_kj_per_mol": -1}
{"distance_angstrom": 6.63, "interaction_energy_kj_per_mol": 0}
{"distance_angstrom": 7.63, "interaction_energy_kj_per_mol": 0}
{"distance_angstrom": 9.63, "interaction_energy_kj_per_mol": 0}

### N#CC(=O)C=O and Nc1ccccc1, C···C

{"distance_angstrom": 2.57, "interaction_energy_kj_per_mol": -15}
{"distance_angstrom": 2.77, "interaction_energy_kj_per_mol": -32}
{"distance_angstrom": 2.97, "interaction_energy_kj_per_mol": -36}
{"distance_angstrom": 3.17, "interaction_energy_kj_per_mol": -34}
{"distance_angstrom": 3.37, "interaction_energy_kj_per_mol": -29}
{"distance_angstrom": 3.67, "interaction_energy_kj_per_mol": -22}
{"distance_angstrom": 3.97, "interaction_energy_kj_per_mol": -16}
{"distance_angstrom": 4.47, "interaction_energy_kj_per_mol": -9}
{"distance_angstrom": 4.97, "interaction_energy_kj_per_mol": -5}
{"distance_angstrom": 5.97, "interaction_energy_kj_per_mol": -2}
{"distance_angstrom": 6.97, "interaction_energy_kj_per_mol": -1}
{"distance_angstrom": 8.97, "interaction_energy_kj_per_mol": 0}